Calculated conformers (isolated molecules, atoms numbered as in the SMILES, hydrogens last, from a machine-learned potential, ±0.1 kcal/mol):

NCC=C=CS:

| conformer | shape | ΔE (kcal/mol) |
| --- | --- | --- |
| 1 | H7-N1-C2-C3 -58°; N1-C2-C3-C4 1°; C4-C5-S6-H13 4° | 0.00 |
| 2 | H7-N1-C2-C3 -62°; N1-C2-C3-C4 -116°; C4-C5-S6-H13 -2° | 0.71 |
| 3 | H7-N1-C2-C3 -175°; N1-C2-C3-C4 -123°; C4-C5-S6-H13 -1° | 0.74 |
| 4 | H7-N1-C2-C3 68°; N1-C2-C3-C4 -125°; C4-C5-S6-H13 1° | 0.77 |
| 5 | H7-N1-C2-C3 -63°; N1-C2-C3-C4 -117°; C4-C5-S6-H13 144° | 0.98 |

N#CCC(=O)COc1ccccc1:

| conformer | shape | ΔE (kcal/mol) |
| --- | --- | --- |
| 1 | C2-C3-C4-O5 125°; C3-C4-C6-O7 -29°; C4-C6-O7-C8 -70°; C6-O7-C8-C9 -2° | 0.00 |
| 2 | C2-C3-C4-O5 8°; C3-C4-C6-O7 -24°; C4-C6-O7-C8 -74°; C6-O7-C8-C9 -179° | 0.38 |
| 3 | C2-C3-C4-O5 127°; C3-C4-C6-O7 -30°; C4-C6-O7-C8 173°; C6-O7-C8-C9 -175° | 0.63 |
| 4 | C2-C3-C4-O5 -1°; C3-C4-C6-O7 2°; C4-C6-O7-C8 -180°; C6-O7-C8-C9 0° | 0.89 |

COc1nc(N)c(C(F)(F)F)c(SC(C)C)n1:

| conformer | shape | ΔE (kcal/mol) |
| --- | --- | --- |
| 1 | C1-O2-C3-N4 -1°; N4-C5-N6-H21 -9°; C5-C7-C8-F9 -58°; C7-C12-S13-C14 -177°; C12-S13-C14-C15 77° | 0.00 |
| 2 | C1-O2-C3-N4 0°; N4-C5-N6-H21 8°; C5-C7-C8-F9 -119°; C7-C12-S13-C14 178°; C12-S13-C14-C15 161° | 0.14 |
| 3 | C1-O2-C3-N4 -180°; N4-C5-N6-H21 169°; C5-C7-C8-F9 18°; C7-C12-S13-C14 -168°; C12-S13-C14-C15 73° | 0.18 |
| 4 | C1-O2-C3-N4 179°; N4-C5-N6-H21 7°; C5-C7-C8-F9 15°; C7-C12-S13-C14 -179°; C12-S13-C14-C15 -78° | 0.42 |

CO/N=C/c1cnnc(SC)c1:

| conformer | shape | ΔE (kcal/mol) |
| --- | --- | --- |
| 1 | C1-O2-N3-C4 -180°; N3-C4-C5-C6 1°; N8-C9-S10-C11 -1° | 0.00 |
| 2 | C1-O2-N3-C4 -180°; N3-C4-C5-C6 180°; N8-C9-S10-C11 0° | 0.21 |

CO/N=C\c1cnnc(SC)c1:

| conformer | shape | ΔE (kcal/mol) |
| --- | --- | --- |
| 1 | C1-O2-N3-C4 -180°; N3-C4-C5-C6 179°; N8-C9-S10-C11 0° | 0.00 |
| 2 | C1-O2-N3-C4 180°; N3-C4-C5-C6 -1°; N8-C9-S10-C11 0° | 0.69 |

O=C[C@@H]1CC[C@H](B(O)O)CC1:

| conformer | shape | ΔE (kcal/mol) |
| --- | --- | --- |
| 1 | O1-C2-C3-C4 -6°; C5-C6-B7-O8 180°; C6-B7-O8-H19 179°; C6-B7-O9-H20 -1°; C2 on C3 axial; B7 on C6 equatorial | 0.00 |
| 2 | O1-C2-C3-C4 131°; C5-C6-B7-O8 -114°; C6-B7-O8-H19 -1°; C6-B7-O9-H20 2°; C2 on C3 axial; B7 on C6 equatorial | 2.58 |
| 3 | O1-C2-C3-C4 135°; C5-C6-B7-O8 2°; C6-B7-O8-H19 -180°; C6-B7-O9-H20 179°; C2 on C3 axial; B7 on C6 equatorial | 3.16 |
| 4 | O1-C2-C3-C4 -125°; C5-C6-B7-O8 -51°; C6-B7-O8-H19 -179°; C6-B7-O9-H20 178°; C2 on C3 axial; B7 on C6 equatorial | 5.61 |
| 5 | O1-C2-C3-C4 -118°; C5-C6-B7-O8 -116°; C6-B7-O8-H19 -2°; C6-B7-O9-H20 2° | 8.59 |